# Enthalpies of isomers of C11H19BNO2PS2, calculated (gas phase, 298.15 K, ±0.3 kcal/mol)

{"isomer": "CP(C)[C@H]1[C@H]2CCC[C@H](B(O)O)[C@H]2S[C@]1(S)C#N", "enthalpy_above_the_lowest_of_these_kcal_per_mol": 0.0}
{"isomer": "CP(C)[C@H]1[C@H]2CCC[C@@H](B(O)O)[C@H]2S[C@@]1(S)C#N", "enthalpy_above_the_lowest_of_these_kcal_per_mol": 0.8}
{"isomer": "CP(C)[C@H]1[C@H]2CCC[C@@H](B(O)O)[C@H]2S[C@]1(S)C#N", "enthalpy_above_the_lowest_of_these_kcal_per_mol": 0.4}